# Geometry, calculated (isolated molecules, Å, at the energy minimum)

## C=C[C@H](O/C=C/S(C)(=O)=O)c1ccc(OC)cc1, C13H16O4S

Rotational constants (GHz): 0.475, 0.235, 0.176

34
C13H16O4S
C -2.5831 -0.6407 -2.9770
C -2.6890 -1.2714 -1.8106
C -1.6882 -1.1857 -0.6940
O -2.4741 -0.9570 0.4932
C -1.8785 -1.1569 1.6737
C -0.6094 -1.5194 1.9023
S -0.1090 -1.7803 3.5464
C 0.9423 -0.3998 3.8830
O -1.2555 -1.6722 4.4026
O 0.7100 -2.9564 3.5782
C -0.6370 -0.1262 -0.8794
C -0.9335 1.2205 -0.6519
C 0.0247 2.1961 -0.8523
C 1.3034 1.8445 -1.2963
O 2.1709 2.8738 -1.4656
C 3.4697 2.5496 -1.9248
C 1.6115 0.5083 -1.5311
C 0.6340 -0.4643 -1.3158
H -3.3312 -0.7753 -3.7442
H -1.7521 0.0160 -3.1934
H -3.5299 -1.9247 -1.6117
H -1.2024 -2.1617 -0.5805
H -2.5595 -1.0077 2.5005
H 0.1458 -1.6802 1.1502
H 0.3551 0.5120 3.8321
H 1.3341 -0.5533 4.8860
H 1.7524 -0.3884 3.1587
H -1.9217 1.4979 -0.3112
H -0.1913 3.2400 -0.6763
H 3.9988 3.4920 -2.0133
H 3.4318 2.0599 -2.8991
H 3.9893 1.9051 -1.2139
H 2.5913 0.2101 -1.8695
H 0.8802 -1.5041 -1.4949

## C#C/C=C\C(=O)OC[SiH3], C6H8O2Si

Rotational constants (GHz): 5.255, 0.524, 0.481

17
C6H8O2Si
C 3.3333 1.5229 2.2790
C 2.2245 1.8042 1.8936
C 0.9336 2.2472 1.5004
C 0.0427 1.5672 0.7613
C 0.2792 0.2113 0.2283
O 1.2705 -0.4541 0.3728
O -0.8033 -0.2010 -0.4691
C -0.6817 -1.5191 -1.0381
Si -2.2789 -1.8887 -1.9585
H 4.3040 1.2367 2.5989
H 0.6575 3.2368 1.8416
H -0.9111 2.0157 0.5289
H -0.4953 -2.2422 -0.2427
H 0.1856 -1.5504 -1.6993
H -2.1586 -3.2356 -2.5486
H -2.4856 -0.8946 -3.0264
H -3.4162 -1.8562 -1.0222

## C#CN(C(=O)Nc1ccnc(CO)n1)c1ccn[nH]1, C11H10N6O2

Rotational constants (GHz): 1.165, 0.158, 0.139

29
C11H10N6O2
C 1.1107 -2.6481 1.9475
C 1.0663 -1.4456 1.9450
N 1.0058 -0.0947 1.9194
C 0.4192 0.5843 0.8435
O 0.3582 1.7957 0.8136
N -0.0555 -0.2500 -0.1277
C -0.6879 0.1151 -1.3093
C -0.9535 1.4292 -1.7014
C -1.5946 1.5673 -2.9158
N -1.9470 0.5286 -3.6833
C -1.6423 -0.6731 -3.2076
C -2.0297 -1.8571 -4.0525
O -2.6586 -1.4787 -5.2466
N -1.0279 -0.9332 -2.0539
C 1.5568 0.5903 3.0256
C 2.1556 0.0577 4.1443
C 2.5084 1.1939 4.8983
N 2.1588 2.3242 4.2993
N 1.5759 1.9320 3.1500
H 1.1493 -3.7089 1.9563
H 0.0462 -1.2474 -0.0092
H -0.6756 2.2721 -1.0951
H -1.8392 2.5499 -3.2959
H -2.6892 -2.4950 -3.4587
H -1.1254 -2.4329 -4.2645
H -2.7032 -0.5140 -5.2309
H 2.3085 -0.9809 4.3696
H 3.0029 1.2297 5.8532
H 1.2068 2.5896 2.4871